# Bond dissociation enthalpies of O=Cc1c[nH]c(C=O)n1 (calculated, isolated molecules, 298.15 K, from a machine-learned potential, ±2 kJ/mol)

| bond | radicals formed | bond dissociation enthalpy (kJ/mol) |
| --- | --- | --- |
| C-H | O=Cc1[c][nH]c(C=O)n1 + [H] (hydrogen atom) | 509 |
| C-C | O=Cc1c[nH][c]n1 + [CH]=O (formyl radical) | 440 |
| C-C | [CH]=O (formyl radical) + O=Cc1n[c]c[nH]1 | 436 |
| N-H | O=CC1=C[N]C(C=O)=N1 + [H] (hydrogen atom) | 436 |
| C-H | O=[C]c1nc(C=O)c[nH]1 + [H] (hydrogen atom) | 395 |
| C-H | O=[C]c1c[nH]c(C=O)n1 + [H] (hydrogen atom) | 387 |